Effects of one substituent (calculated, isolated molecules, 298.15 K, ±0.5 kcal/mol)

Bond dissociation enthalpy

| substituent | molecule | product | bond dissociation enthalpy (kcal/mol) |
| --- | --- | --- | --- |
| dimethylamino | COC(=O)CCCCN(C)C | COC(=O)CC[CH]CN(C)C + [H] | 98.1 |
| benzyl | COC(=O)CCCCCc1ccccc1 | COC(=O)CC[CH]CCc1ccccc1 + [H] | 98.5 |
| methyl | CCCCCC(=O)OC | CC[CH]CCC(=O)OC + [H] | 99.0 |
| nitro | COC(=O)CCCC[N+](=O)[O-] | COC(=O)CC[CH]C[N+](=O)[O-] + [H] | 99.6 |
| cyano | COC(=O)CCCCC#N | COC(=O)CC[CH]CC#N + [H] | 99.6 |

Deprotonation enthalpy

| substituent | molecule | product | deprotonation enthalpy (kcal/mol) |
| --- | --- | --- | --- |
| formyl | C=CC(N)C(=O)NCC=O | C=CC(N)C(=O)N[CH-]C=O | 349.1 |
| carboxy | C=CC(N)C(=O)NCC(=O)O | C=CC(N)C(=O)N[CH-]C(=O)O | 355.5 |
| methoxycarbonyl | C=CC(N)C(=O)NCC(=O)OC | C=CC(N)C(=O)N[CH-]C(=O)OC | 358.6 |
| methylsulfonyl | C=CC(N)C(=O)NCS(C)(=O)=O | C=CC(N)C(=O)N[CH-]S(C)(=O)=O | 360.7 |
| cyano | C=CC(N)C(=O)NCC#N | C=CC(N)C(=O)N[CH-]C#N | 362.4 |

Oxime formation with NO

| substituent | molecule | product | reaction enthalpy (kcal/mol) |
| --- | --- | --- | --- |
| acetoxy | CC(=O)OCC(=O)C(O)O | CC(=O)OCC(=NO)C(O)O + O | -12.0 |
| trifluoromethoxy | O=C(COC(F)(F)F)C(O)O | ON=C(COC(F)(F)F)C(O)O + O | -11.6 |
| chloro | O=C(CCl)C(O)O | ON=C(CCl)C(O)O + O | -11.4 |
| 4-pyridyl | O=C(Cc1ccncc1)C(O)O | ON=C(Cc1ccncc1)C(O)O + O | -11.1 |
| H | CC(=O)C(O)O | CC(=NO)C(O)O + O | -10.6 |